**Vibrations of C=C[C@@H](C[C@H](C=C)S(C)(=O)=O)C(C)=O, C10H16O3S (computed, gas phase, harmonic)**

Frequencies (harmonic, cm-1): 44, 46, 63, 76, 83, 102, 116, 153, 178, 192, 209, 214, 248, 259, 262, 301, 357, 386, 401, 423, 476, 518, 570, 590, 615, 626, 667, 729, 796, 797, 933, 946, 948, 964, 969, 973, 987, 1004, 1013, 1019, 1024, 1044, 1097, 1134, 1150, 1168, 1189, 1222, 1282, 1310, 1319, 1325, 1338, 1349, 1360, 1378, 1388, 1401, 1451, 1457, 1458, 1466, 1469, 1479, 1484, 1679, 1685, 1766, 3046, 3060, 3064, 3083, 3096, 3117, 3122, 3141, 3150, 3152, 3163, 3165, 3170, 3190, 3238, 3247
Zero-point energy: 154.9 kcal/mol
Entropy at 298.15 K (vibrations below 60 cm^-1 counted as 60): 541.4 J/(mol K)
Rotational constants (GHz): 0.897, 0.446, 0.404